# Bond dissociation enthalpy by substituent (computed, gas phase, 298.15 K, ±0.6 kcal/mol)

substituent	molecule	product	bond dissociation enthalpy (kcal/mol)
vinyl	C=CCNC(=O)C(N)C(F)(F)F	C=C[CH]NC(=O)C(N)C(F)(F)F + [H]	79.3
ethynyl	C#CCNC(=O)C(N)C(F)(F)F	C#C[CH]NC(=O)C(N)C(F)(F)F + [H]	82.1
phenyl	NC(C(=O)NCc1ccccc1)C(F)(F)F	NC(C(=O)N[CH]c1ccccc1)C(F)(F)F + [H]	82.9
carboxy	NC(C(=O)NCC(=O)O)C(F)(F)F	NC(C(=O)N[CH]C(=O)O)C(F)(F)F + [H]	84.4
carbamoyl	NC(=O)CNC(=O)C(N)C(F)(F)F	NC(=O)[CH]NC(=O)C(N)C(F)(F)F + [H]	85.9
dimethylphosphino	CP(C)CNC(=O)C(N)C(F)(F)F	CP(C)[CH]NC(=O)C(N)C(F)(F)F + [H]	90.9
methylthio	CSCNC(=O)C(N)C(F)(F)F	CS[CH]NC(=O)C(N)C(F)(F)F + [H]	91.6
cyclopropyl	NC(C(=O)NCC1CC1)C(F)(F)F	NC(C(=O)N[CH]C1CC1)C(F)(F)F + [H]	92.1
aminomethyl	NCCNC(=O)C(N)C(F)(F)F	NC[CH]NC(=O)C(N)C(F)(F)F + [H]	92.7
methyl	CCNC(=O)C(N)C(F)(F)F	C[CH]NC(=O)C(N)C(F)(F)F + [H]	92.7
amino	NCNC(=O)C(N)C(F)(F)F	N[CH]NC(=O)C(N)C(F)(F)F + [H]	93.3
ethyl	CCCNC(=O)C(N)C(F)(F)F	CC[CH]NC(=O)C(N)C(F)(F)F + [H]	93.4
isopropyl	CC(C)CNC(=O)C(N)C(F)(F)F	CC(C)[CH]NC(=O)C(N)C(F)(F)F + [H]	93.7
benzyl	NC(C(=O)NCCc1ccccc1)C(F)(F)F	NC(C(=O)N[CH]Cc1ccccc1)C(F)(F)F + [H]	93.8
hydroxy	NC(C(=O)NCO)C(F)(F)F	NC(C(=O)N[CH]O)C(F)(F)F + [H]	93.9
methoxy	COCNC(=O)C(N)C(F)(F)F	CO[CH]NC(=O)C(N)C(F)(F)F + [H]	94.2
hydroxymethyl	NC(C(=O)NCCO)C(F)(F)F	NC(C(=O)N[CH]CO)C(F)(F)F + [H]	94.2
tert-butyl	CC(C)(C)CNC(=O)C(N)C(F)(F)F	CC(C)(C)[CH]NC(=O)C(N)C(F)(F)F + [H]	94.5
chloro	NC(C(=O)NCCl)C(F)(F)F	NC(C(=O)N[CH]Cl)C(F)(F)F + [H]	95.3
acetoxy	CC(=O)OCNC(=O)C(N)C(F)(F)F	CC(=O)O[CH]NC(=O)C(N)C(F)(F)F + [H]	98.3

substituent	molecule	product	bond dissociation enthalpy (kcal/mol)
tert-butyl	CC#CC=C=CC(C)(C)C	CC#CC=C=[C]C(C)(C)C + [H]	83.2
methylthio	CC#CC=C=CSC	CC#CC=C=[C]SC + [H]	83.3
H	C=C=CC#CC	[CH]=C=CC#CC + [H]	84.8
carboxy	CC#CC=C=CC(=O)O	CC#CC=C=[C]C(=O)O + [H]	87.0
phenoxy	CC#CC=C=COc1ccccc1	CC#CC=C=[C]Oc1ccccc1 + [H]	89.3
trifluoromethoxy	CC#CC=C=COC(F)(F)F	CC#CC=C=[C]OC(F)(F)F + [H]	94.1

substituent	molecule	product	bond dissociation enthalpy (kcal/mol)
dimethylamino	CN(C)CC(=O)C(=O)Cc1ccc(Cl)cc1	CN(C)C[C]=O + O=[C]Cc1ccc(Cl)cc1	72.1
H	CC(=O)C(=O)Cc1ccc(Cl)cc1	C[C]=O + O=[C]Cc1ccc(Cl)cc1	74.4
tert-butyl	CC(C)(C)CC(=O)C(=O)Cc1ccc(Cl)cc1	CC(C)(C)C[C]=O + O=[C]Cc1ccc(Cl)cc1	75.1
nitro	O=C(Cc1ccc(Cl)cc1)C(=O)C[N+](=O)[O-]	O=[C]Cc1ccc(Cl)cc1 + O=[C]C[N+](=O)[O-]	75.4
cyclopropyl	O=C(Cc1ccc(Cl)cc1)C(=O)CC1CC1	O=[C]Cc1ccc(Cl)cc1 + O=[C]CC1CC1	75.9
carboxy	O=C(O)CC(=O)C(=O)Cc1ccc(Cl)cc1	O=[C]CC(=O)O + O=[C]Cc1ccc(Cl)cc1	76.0